Relaxed molecules, calculated positions (pm). Atoms in no particular order

| atom | x (pm) | y (pm) | z (pm) |
| --- | --- | --- | --- |
| H1 | -194.3 | -176.6 | -202.1 |
| C2 | -140.6 | -98.1 | -155.0 |
| S3 | 149.5 | 196.9 | 137.5 |
| C4 | 68.2 | 70.5 | 68.8 |
| H5 | -17.1 | 185.3 | -74.3 |
| H6 | 131.0 | -75.6 | 191.8 |
| H7 | 23.4 | -129.8 | 65.7 |
| N8 | 73.3 | -56.1 | 112.3 |
| N9 | -12.3 | 90.4 | -41.3 |
| C10 | -81.2 | -7.0 | -103.2 |

Bonds of each atom but hydrogen, with their lengths:
C2: H1 106.1, C10 120.5
S3: C4 165.2
C4: S3 165.2, N8 134.0, N9 137.8
N8: C4 134.0, H6 100.1, H7 100.5
N9: C4 137.8, H5 100.6, C10 134.4
C10: C2 120.5, N9 134.4

Double bond: S3=C4
Triple bond: C2#C10

SMILES: C#CNC(N)=S

Atoms in the order of the SMILES: C2, C10, N9, C4, N8, S3


| atom | x (pm) | y (pm) | z (pm) |
| --- | --- | --- | --- |
| H1 | -88.2 | 147.8 | 93.7 |
| H2 | 315.2 | -86.8 | 1.3 |
| N3 | 32.6 | -63.7 | -271.9 |
| N4 | -250.1 | 15.2 | -85.8 |
| H5 | 233.9 | -154.6 | 143.4 |
| C6 | -34.7 | -0.1 | -202.7 |
| H7 | 335.3 | -9.3 | 158.3 |
| C8 | -222.8 | -21.1 | 43.5 |
| C9 | 149.8 | 28.9 | 63.7 |
| O10 | 163.3 | 144.6 | 28.8 |
| H11 | -124.0 | 180.8 | -142.7 |
| H12 | 12.5 | -122.9 | 96.7 |
| C13 | 265.0 | -62.5 | 94.8 |
| O14 | -280.9 | -87.2 | 124.8 |
| N15 | 24.9 | -25.8 | 74.6 |
| C16 | -88.0 | 53.2 | 39.9 |
| C17 | -120.1 | 76.5 | -112.1 |
| H18 | -323.8 | -12.8 | -148.3 |

Bonds of each atom but hydrogen, with their lengths:
N3: C6 115.6
N4: C8 137.0, C17 146.1, H18 100.6
C6: N3 115.6, C17 146.2
C8: N4 137.0, O14 119.8, C16 154.0
C9: O10 121.6, C13 150.3, N15 136.8
O10: C9 121.6
C13: H2 108.9, H5 108.7, H7 108.6, C9 150.3
O14: C8 119.8
N15: C9 136.8, H12 100.4, C16 142.1
C16: H1 108.8, C8 154.0, N15 142.1, C17 157.1
C17: N4 146.1, C6 146.2, H11 108.8, C16 157.1

Double bonds: C8=O14, C9=O10
Triple bond: N3#C6

SMILES: CC(=O)N[C@@H]1C(=O)N[C@@H]1C#N

Atoms in the order of the SMILES: C13, C9, O10, N15, C16, C8, O14, N4, C17, C6, N3


| atom | x (pm) | y (pm) | z (pm) |
| --- | --- | --- | --- |
| C1 | 87.4 | -224.8 | -159.5 |
| H2 | -147.9 | 49.5 | -41.9 |
| O3 | 138.2 | 98.9 | 60.8 |
| O4 | 17.9 | -117.5 | -109.5 |
| C5 | -30.7 | 264.2 | 94.2 |
| C6 | 20.7 | 125.8 | 65.4 |
| F7 | 197.6 | -249.4 | -91.7 |
| H8 | -86.2 | 263.6 | 188.1 |
| H9 | 52.7 | 333.3 | 101.3 |
| F10 | 119.9 | -192.2 | -283.3 |
| H11 | -151.2 | 16.2 | 131.6 |
| F12 | 13.3 | -334.3 | -163.1 |
| S13 | -17.7 | -233.8 | 128.3 |
| H14 | -99.5 | 296.2 | 16.0 |
| C15 | -87.0 | 19.6 | 43.7 |
| C16 | -27.6 | -115.5 | 19.7 |

Bonds of each atom but hydrogen, with their lengths:
C1: O4 137.3, F7 131.7, F10 132.1, F12 132.3
O3: C6 120.6
O4: C1 137.3, C16 137.0
C5: C6 150.4, H8 109.1, H9 108.5, H14 109.0
C6: O3 120.6, C5 150.4, C15 152.8
F7: C1 131.7
F10: C1 132.1
F12: C1 132.3
S13: C16 160.9
C15: H2 109.2, C6 152.8, H11 108.9, C16 149.5
C16: O4 137.0, S13 160.9, C15 149.5

Double bonds: O3=C6, S13=C16

SMILES: CC(=O)CC(=S)OC(F)(F)F

Atoms in the order of the SMILES: C5, C6, O3, C15, C16, S13, O4, C1, F10, F12, F7


| atom | x (pm) | y (pm) | z (pm) |
| --- | --- | --- | --- |
| C1 | 67.8 | -105.3 | 74.8 |
| C2 | -67.7 | 43.4 | -87.3 |
| H3 | -28.6 | -129.2 | 117.9 |
| H4 | -241.7 | 299.3 | 12.9 |
| C5 | 63.4 | -11.4 | -41.7 |
| H6 | 192.6 | -185.9 | -90.2 |
| H7 | -305.8 | 141.8 | -38.7 |
| H8 | -63.1 | 72.6 | -193.0 |
| C9 | 182.1 | -98.1 | 172.2 |
| H10 | 147.2 | 56.4 | -51.9 |
| H11 | 198.0 | -193.9 | 221.7 |
| H12 | 274.4 | -71.6 | 120.5 |
| H13 | 163.8 | -22.7 | 248.6 |
| O14 | -101.3 | 155.8 | -8.6 |
| C15 | -223.1 | 212.7 | -49.9 |
| C16 | 91.7 | -157.7 | -64.0 |
| H17 | -218.6 | 244.5 | -154.6 |
| H18 | -145.5 | -33.7 | -77.8 |
| H19 | 14.3 | -216.9 | -110.7 |

Bonds of each atom but hydrogen, with their lengths:
C1: H3 108.3, C5 149.7, C9 150.3, C16 150.3
C2: C5 149.2, H8 109.8, O14 141.3, H18 109.9
C5: C1 149.7, C2 149.2, H10 108.3, C16 150.7
C9: C1 150.3, H11 109.0, H12 109.1, H13 108.9
O14: C2 141.3, C15 140.6
C15: H4 108.6, H7 109.5, O14 140.6, H17 109.5
C16: C1 150.3, C5 150.7, H6 108.0, H19 108.1

SMILES: COC[C@@H]1C[C@H]1C

Atoms in the order of the SMILES: C15, O14, C2, C5, C16, C1, C9


| atom | x (pm) | y (pm) | z (pm) |
| --- | --- | --- | --- |
| C1 | 116.1 | 268.6 | -322.1 |
| H2 | -69.7 | 96.9 | -11.1 |
| H3 | -248.5 | -232.3 | -133.7 |
| C4 | -158.7 | -302.1 | 174.5 |
| H5 | 94.1 | 456.1 | -219.7 |
| H6 | 145.5 | 68.8 | -395.0 |
| H7 | -252.3 | -341.4 | 213.1 |
| H8 | -332.1 | -313.8 | -20.2 |
| C9 | -168.3 | -4.2 | 158.3 |
| C10 | 74.2 | 47.5 | 133.8 |
| H11 | -239.9 | 74.7 | 180.7 |
| H12 | -39.7 | -385.0 | 327.8 |
| C13 | 115.7 | 350.6 | -209.8 |
| H14 | 142.5 | 361.2 | 3.0 |
| H15 | -69.8 | -193.0 | 14.4 |
| H16 | 241.7 | 178.6 | 131.8 |
| H17 | 271.1 | 22.9 | 58.7 |
| C18 | 171.8 | 161.6 | -69.3 |
| H19 | 90.8 | 0.7 | 230.5 |
| C20 | -49.9 | 51.8 | 85.6 |
| C21 | 144.5 | 133.2 | -308.1 |
| N22 | -238.7 | -290.8 | -51.8 |
| H23 | 95.1 | 310.0 | -419.7 |
| C24 | 197.1 | 103.0 | 66.7 |
| O25 | -241.0 | -97.5 | 79.4 |
| C26 | -44.0 | -325.4 | 237.8 |
| H27 | 49.1 | -285.6 | 199.8 |
| C28 | -169.6 | -218.6 | 50.7 |
| C29 | 143.2 | 297.2 | -84.4 |
| H30 | 193.8 | -25.2 | -172.1 |
| H31 | -136.4 | -49.6 | 252.7 |
| C32 | 172.1 | 80.3 | -182.6 |

Bonds of each atom but hydrogen, with their lengths:
C1: C13 139.1, C21 139.1, H23 108.1
C4: H7 108.6, C26 133.1, C28 149.7
C9: H11 108.9, C20 149.8, O25 142.2, H31 109.5
C10: H19 108.7, C20 133.2, C24 150.6
C13: C1 139.1, H5 108.1, C29 139.0
C18: C24 150.2, C29 139.4, C32 139.5
C20: H2 108.5, C9 149.8, C10 133.2
C21: C1 139.1, H6 108.2, C32 139.0
N22: H3 101.1, H8 101.2, C28 143.2
C24: C10 150.6, H16 109.3, H17 109.3, C18 150.2
O25: C9 142.2, C28 143.5
C26: C4 133.1, H12 108.0, H27 108.1
C28: C4 149.7, H15 109.2, N22 143.2, O25 143.5
C29: C13 139.0, H14 108.3, C18 139.4
C32: C18 139.5, C21 139.0, H30 108.2

Double bonds: C4=C26, C10=C20
Aromatic bonds: C1:C13, C1:C21, C13:C29, C18:C29, C18:C32, C21:C32

SMILES: C=C[C@@H](N)OC/C=C/Cc1ccccc1

Atoms in the order of the SMILES: C26, C4, C28, N22, O25, C9, C20, C10, C24, C18, C32, C21, C1, C13, C29


| atom | x (pm) | y (pm) | z (pm) |
| --- | --- | --- | --- |
| H1 | 116.2 | 121.3 | 132.1 |
| C2 | 22.3 | 73.5 | 103.1 |
| H3 | 247.3 | 4.0 | -30.0 |
| H4 | -176.9 | 16.5 | -76.2 |
| H5 | 114.3 | -171.5 | -222.0 |
| C6 | -89.5 | -46.9 | -90.5 |
| H7 | 46.4 | 113.4 | -106.8 |
| H8 | 8.0 | -12.7 | 168.6 |
| H9 | 158.4 | -141.3 | 13.0 |
| H10 | 272.5 | -140.1 | -208.7 |
| H11 | -84.6 | 263.0 | 66.4 |
| H12 | -205.6 | 56.0 | 256.5 |
| N13 | 180.7 | -99.4 | -196.7 |
| H14 | -275.6 | 220.6 | 209.7 |
| C15 | -90.5 | 170.1 | 122.2 |
| C16 | 35.6 | 25.9 | -41.8 |
| H17 | -82.6 | -68.8 | -196.8 |
| C18 | -196.2 | 147.8 | 200.1 |
| H19 | -30.0 | -274.3 | -43.8 |
| C20 | 161.8 | -57.6 | -57.9 |
| S21 | -132.3 | -199.4 | -1.0 |

Bonds of each atom but hydrogen, with their lengths:
C2: H1 109.3, H8 109.2, C15 149.7, C16 153.1
C6: H4 108.9, C16 152.7, H17 108.8, S21 181.9
N13: H5 101.2, H10 101.1, C20 146.2
C15: C2 149.7, H11 108.5, C18 133.2
C16: C2 153.1, C6 152.7, H7 109.5, C20 152.2
C18: H12 108.2, H14 108.1, C15 133.2
C20: H3 109.0, H9 109.7, N13 146.2, C16 152.2
S21: C6 181.9, H19 133.8

Double bond: C15=C18

SMILES: C=CC[C@@H](CN)CS

Atoms in the order of the SMILES: C18, C15, C2, C16, C20, N13, C6, S21